## Calculated conformers (gas phase, atoms numbered as in the SMILES, hydrogens last, from a machine-learned potential, ±0.1 kcal/mol)

### CCN1CS[C@@H]2CC[C@H](C(=O)O)OCC[C@@H]21

conformer: shape, ΔE (kcal/mol)
- 1: C1-C2-N3-C4 60°; C8-C9-C10-O11 58°; C9-C10-O12-H30 -1°; hydrogen bond O12-H···O13 1.88 Å, 0.00
- 2: C1-C2-N3-C4 60°; C8-C9-C10-O11 -110°; C9-C10-O12-H30 -179°, 0.40
- 3: C1-C2-N3-C4 -76°; C8-C9-C10-O11 -108°; C9-C10-O12-H30 -179°, 0.54
- 4: C1-C2-N3-C4 59°; C8-C9-C10-O11 33°; C9-C10-O12-H30 3°; hydrogen bond O12-H···O13 1.97 Å, 0.73
- 5: C1-C2-N3-C4 66°; C8-C9-C10-O11 51°; C9-C10-O12-H30 2°; hydrogen bond O12-H···O13 1.86 Å, 0.74

### CCN1O[C@@]23CCOCC[C@@H]2CCO[C@@H]3[C@@H]1C

- 1: C1-C2-N3-O4 69°; O4 on C5 equatorial; C6 on C5 axial; C10 on C11 equatorial; C16 on C15 equatorial, 0.00
- 2: C1-C2-N3-O4 175°; O4 on C5 equatorial; C6 on C5 axial; C10 on C11 equatorial; C16 on C15 equatorial, 0.80
- 3: C1-C2-N3-O4 -53°; O4 on C5 equatorial; C6 on C5 axial; C10 on C11 equatorial; C16 on C15 equatorial, 1.91
- 4: C1-C2-N3-O4 69°, 3.86
- 5: C1-C2-N3-O4 176°, 4.74

### CCN1O[C@@]23CCOCC[C@H]2CCO[C@@H]3[C@@H]1C

- 1: C1-C2-N3-O4 67°, 0.00
- 2: C1-C2-N3-O4 172°, 0.48
- 3: C1-C2-N3-O4 -55°, 1.53
- 4: C1-C2-N3-O4 66°, 3.02
- 5: C1-C2-N3-O4 171°, 3.36